Vibrations (calculated, isolated molecules, harmonic):

C#C[C@H](C)C[N+](=O)[O-], C5H7NO2:

Vibrational wavenumbers, cm⁻¹: 40, 75, 130, 184, 227, 271, 358, 455, 496, 518, 647, 657, 666, 737, 852, 927, 939, 964, 1096, 1135, 1164, 1244, 1309, 1360, 1375, 1413, 1425, 1482, 1501, 1512, 1614, 2178, 3049, 3073, 3105, 3130, 3143, 3180, 3463
Zero-point energy: 73.0 kcal/mol
Entropy at 298.15 K (vibrations below 60 cm^-1 counted as 60): 381.3 J/(mol K)
Rotational constants (GHz): 4.560, 1.147, 1.097

C#CC[C@H](C)C#C, C7H8:

Vibrational wavenumbers, cm⁻¹: 77, 122, 179, 216, 261, 330, 345, 490, 509, 526, 644, 648, 655, 658, 832, 895, 927, 982, 1078, 1115, 1146, 1251, 1299, 1350, 1374, 1415, 1481, 1505, 1507, 2172, 2176, 3044, 3048, 3056, 3099, 3127, 3138, 3463, 3463
Zero-point energy: 76.6 kcal/mol
Entropy at 298.15 K (vibrations below 60 cm^-1 counted as 60): 363.7 J/(mol K)
Rotational constants (GHz): 6.774, 1.435, 1.241

C#CC[C@H](C)C(=O)N=[N+]=[N-], C6H7N3O:

Vibrational wavenumbers, cm⁻¹: 40, 59, 88, 114, 158, 227, 243, 284, 315, 339, 387, 510, 525, 584, 645, 657, 703, 756, 868, 902, 907, 984, 1062, 1089, 1116, 1161, 1221, 1265, 1314, 1342, 1401, 1412, 1478, 1509, 1511, 1766, 2178, 2212, 3045, 3059, 3066, 3104, 3126, 3143, 3463
Zero-point energy: 79.1 kcal/mol
Entropy at 298.15 K (vibrations below 60 cm^-1 counted as 60): 424.7 J/(mol K)
Rotational constants (GHz): 4.410, 0.610, 0.570